**Computed proton affinities (gas phase, 298.15 K, ±2 kJ/mol)**

NCCS(=O)(=O)NCC(N)=O:

ion formed	atom	proton affinity (kJ/mol)
NC(=O)CNS(=O)(=O)CC[NH3+]	N	966

[N-]=[N+]=NC(=O)CCN:

ion formed	atom	proton affinity (kJ/mol)
[N-]=[N+]=NC(=O)CC[NH3+]	N	930

CC(=O)OC1CC(S)OC1=O:

ion formed	atom	proton affinity (kJ/mol)
CC(=O)OC1CC(S)OC1=[OH+]	O	858
CC(=O)OC1CC([SH2+])OC1=O	S	799
CC(=O)OC1CC(S)[OH+]C1=O	O	765